Enthalpies of isomers (calculated, gas phase, 298.15 K)

C9H10N2O (±0.02 eV):

isomer: relative enthalpy (eV)
Nc1cc2cccc(CO)c2[nH]1: 0.000
CN(/C=C/c1ccco1)CC#N: 1.967
C=Cc1cncc(NC(C)=O)c1: 0.351
OCCc1ccnc2[nH]ccc12: 0.090
N#C[C@H](CO)Cc1ccncc1: 0.698
CC(=O)c1cnc(C2CC2)cn1: 1.178

C10H15NO3 (±0.01 eV):

C=C[C@@H](C[C@@H](C=C)C(=O)OC)C(N)=O: 0.000
C=C[C@H](C[C@@H](C=C)C(=O)OC)C(N)=O: 0.000

C6H7NOS (±0.008 eV):

N#CCC(=O)/C=C\CS: 0.046
N#CCC(=O)/C=C/CS: 0.000

C11H13NO3 (±0.011 eV):

COCC(=O)/C=C(/O)c1ccc(N)cc1: 0.614
COCC(=O)/C=C(\O)c1ccc(N)cc1: 0.000

C13H23ClN2O (±0.012 eV):

CN([C@@H]1CC[C@H](Cl)CC1)[C@H]1C[C@H]2COC[C@H]2N1: 0.072
CN([C@@H]1CC[C@H](Cl)CC1)[C@H]1C[C@@H]2COC[C@@H]2N1: 0.000
CN([C@@H]1CC[C@H](Cl)CC1)[C@H]1C[C@H]2COC[C@@H]2N1: 0.590
CN([C@@H]1CC[C@H](Cl)CC1)[C@H]1C[C@@H]2COC[C@H]2N1: 0.675

C9H16N4OS (±0.011 eV):

C#C[C@H]1NS[C@H]2N[C@@H](OC)CC[C@@]12NN: 0.101
C#C[C@H]1NS[C@@H]2N[C@H](OC)CC[C@]12NN: 0.000
C#C[C@H]1NS[C@H]2N[C@H](OC)CC[C@@]12NN: 0.081
C#C[C@H]1NS[C@H]2N[C@H](OC)CC[C@]12NN: 0.272